## Computed bonds broken and formed (gas phase, 298.15 K, bond dissociation enthalpies in kJ/mol, from a machine-learned potential, ±2 kJ/mol)

NCCNC(=O)NCC(=O)O + OO -> O=C(O)CNC(=O)O + NCCNO; broken C-N in NCCNC(=O)NCC(=O)O 405.9, O-O in OO 209.5; formed C-O in O=C(O)CNC(=O)O 458.4, N-O in NCCNO 261.9; ΔH 615.4 - 720.3 = -104.9 kJ/mol

NCCNC(=O)NCCN + [H][H] -> N + CCNC(=O)NCCN; broken N-C in NCCNC(=O)NCCN 367.3, H-H in [H][H] 435.4; formed N-H in N 448.6, C-H in CCNC(=O)NCCN 425.5; ΔH 802.7 - 874.1 = -71.4 kJ/mol